Computed conformers (isolated molecules, atoms numbered as in the SMILES, hydrogens last, ±0.4 kJ/mol)

COc1ccc(C[C@](O)(NC(C)=O)OC)cc1

conformer	shape	energy above the lowest (kJ/mol)
1	C1-O2-C3-C4 179°; C5-C6-C7-C8 -102°; C6-C7-C8-O9 172°; C7-C8-O9-H25 -149°; C7-C8-N10-C11 147°; hydrogen bond O9-H···O13 1.75 Å	0.00
2	C1-O2-C3-C4 -179°; C5-C6-C7-C8 -97°; C6-C7-C8-O9 174°; C7-C8-O9-H25 -71°; C7-C8-N10-C11 70°; hydrogen bond O9-H···O13 1.96 Å	8.44
3	C1-O2-C3-C4 180°; C5-C6-C7-C8 -87°; C6-C7-C8-O9 -57°; C7-C8-O9-H25 -77°; C7-C8-N10-C11 78°; hydrogen bond O9-H···O13 1.84 Å	9.21
4	C1-O2-C3-C4 0°; C5-C6-C7-C8 104°; C6-C7-C8-O9 67°; C7-C8-O9-H25 65°; C7-C8-N10-C11 -52°	16.58
5	C1-O2-C3-C4 1°; C5-C6-C7-C8 -81°; C6-C7-C8-O9 65°; C7-C8-O9-H25 63°; C7-C8-N10-C11 -53°	16.91

COc1ccc(C[C@](O)(OC)B(O)O)cc1

conformer	shape	energy above the lowest (kJ/mol)
1	C1-O2-C3-C4 -180°; C5-C6-C7-C8 -95°; C6-C7-C8-O9 53°; C7-C8-O9-H24 -49°; C7-C8-O10-C11 -175°; hydrogen bond O14-H···O9 2.12 Å	0.00
2	C1-O2-C3-C4 -179°; C5-C6-C7-C8 -96°; C6-C7-C8-O9 51°; C7-C8-O9-H24 -44°; C7-C8-O10-C11 177°; hydrogen bond O14-H···O9 2.21 Å	3.12
3	C1-O2-C3-C4 -1°; C5-C6-C7-C8 -73°; C6-C7-C8-O9 -180°; C7-C8-O9-H24 134°; C7-C8-O10-C11 177°; hydrogen bond O9-H···O13 2.13 Å	9.11

COc1ccc(C[C@](O)(OC)C(F)F)cc1

conformer	shape	energy above the lowest (kJ/mol)
1	C1-O2-C3-C4 -179°; C5-C6-C7-C8 -96°; C6-C7-C8-O9 52°; C7-C8-O9-H24 -44°; C7-C8-O10-C11 -180°	0.00
2	C1-O2-C3-C4 1°; C5-C6-C7-C8 -75°; C6-C7-C8-O9 -174°; C7-C8-O9-H24 168°; C7-C8-O10-C11 69°	0.38
3	C1-O2-C3-C4 -1°; C5-C6-C7-C8 -103°; C6-C7-C8-O9 -70°; C7-C8-O9-H24 177°; C7-C8-O10-C11 56°	3.41
4	C1-O2-C3-C4 0°; C5-C6-C7-C8 82°; C6-C7-C8-O9 52°; C7-C8-O9-H24 -46°; C7-C8-O10-C11 174°	3.48
5	C1-O2-C3-C4 -180°; C5-C6-C7-C8 -101°; C6-C7-C8-O9 -69°; C7-C8-O9-H24 176°; C7-C8-O10-C11 55°	3.75

COc1ccc(C[C@](O)(OC)c2ccco2)cc1

conformer	shape	energy above the lowest (kJ/mol)
1	C1-O2-C3-C4 180°; C5-C6-C7-C8 -96°; C6-C7-C8-O9 53°; C7-C8-O9-H26 -47°; C7-C8-O10-C11 -177°	0.00
2	C1-O2-C3-C4 1°; C5-C6-C7-C8 -84°; C6-C7-C8-O9 -56°; C7-C8-O9-H26 44°; C7-C8-O10-C11 -179°	4.96
3	C1-O2-C3-C4 180°; C5-C6-C7-C8 -92°; C6-C7-C8-O9 -65°; C7-C8-O9-H26 99°; C7-C8-O10-C11 173°	8.07
4	C1-O2-C3-C4 -1°; C5-C6-C7-C8 -96°; C6-C7-C8-O9 -67°; C7-C8-O9-H26 162°; C7-C8-O10-C11 177°	8.96
5	C1-O2-C3-C4 180°; C5-C6-C7-C8 -77°; C6-C7-C8-O9 -171°; C7-C8-O9-H26 -50°; C7-C8-O10-C11 -177°	9.00

C#C[C@H](O)C(=O)CC#CC

conformer	shape	energy above the lowest (kJ/mol)
1	C2-C3-O4-H13 -114°; C2-C3-C5-O6 121°; C3-C5-C7-C8 -41°; hydrogen bond O4-H···O6 2.00 Å	0.00
2	C2-C3-O4-H13 -114°; C2-C3-C5-O6 121°; C3-C5-C7-C8 -41°; hydrogen bond O4-H···O6 2.00 Å	0.01
3	C2-C3-O4-H13 -115°; C2-C3-C5-O6 121°; C3-C5-C7-C8 -43°; hydrogen bond O4-H···O6 1.99 Å	0.05
4	C2-C3-O4-H13 -112°; C2-C3-C5-O6 119°; C3-C5-C7-C8 -47°; hydrogen bond O4-H···O6 2.00 Å	0.12
5	C2-C3-O4-H13 -122°; C2-C3-C5-O6 125°; C3-C5-C7-C8 -169°; hydrogen bond O4-H···O6 1.98 Å	4.53

C#C[C@H](O)C(=O)CC(=C)C

conformer	shape	energy above the lowest (kJ/mol)
1	C2-C3-O4-H13 -112°; C2-C3-C5-O6 118°; C3-C5-C7-C8 -81°; C5-C7-C8-C9 110°; hydrogen bond O4-H···O6 2.00 Å	0.00
2	C2-C3-O4-H13 -115°; C2-C3-C5-O6 121°; C3-C5-C7-C8 -66°; C5-C7-C8-C9 111°; hydrogen bond O4-H···O6 1.98 Å	0.15
3	C2-C3-O4-H13 -114°; C2-C3-C5-O6 119°; C3-C5-C7-C8 175°; C5-C7-C8-C9 113°; hydrogen bond O4-H···O6 1.98 Å	2.63
4	C2-C3-O4-H13 -118°; C2-C3-C5-O6 123°; C3-C5-C7-C8 -172°; C5-C7-C8-C9 -114°; hydrogen bond O4-H···O6 1.97 Å	3.05
5	C2-C3-O4-H13 -108°; C2-C3-C5-O6 114°; C3-C5-C7-C8 -82°; C5-C7-C8-C9 -12°; hydrogen bond O4-H···O6 2.00 Å	3.76